Bond dissociation enthalpy by substituent (computed, gas phase, 298.15 K, from a machine-learned potential, ±2 kJ/mol)

| substituent | molecule | product | bond dissociation enthalpy (kJ/mol) |
| --- | --- | --- | --- |
| methyl | Cc1cccc(P(C)C)c1 | Cc1[c]ccc(P(C)C)c1 + [H] | 470 |
| ethyl | CCc1cccc(P(C)C)c1 | CCc1[c]ccc(P(C)C)c1 + [H] | 471 |
| H | dimethylphosphinobenzene, CP(C)c1ccccc1 | CP(C)c1cc[c]cc1 + [H] | 471 |
| methoxy | COc1cccc(P(C)C)c1 | COc1[c]ccc(P(C)C)c1 + [H] | 471 |
| methylsulfinyl | CP(C)c1cccc(S(C)=O)c1 | CP(C)c1cc[c]c(S(C)=O)c1 + [H] | 472 |
| allyl | C=CCc1cccc(P(C)C)c1 | C=CCc1[c]ccc(P(C)C)c1 + [H] | 472 |
| formyl | CP(C)c1cccc(C=O)c1 | CP(C)c1cc[c]c(C=O)c1 + [H] | 474 |

| substituent | molecule | product | bond dissociation enthalpy (kJ/mol) |
| --- | --- | --- | --- |
| tert-butyl | CN(C)C(C)(C)CC(C)(C)C | [CH2]C(C)(CC(C)(C)C)N(C)C + [H] | 423 |
| methyl | CCC(C)(C)N(C)C | [CH2]C(C)(CC)N(C)C + [H] | 424 |
| benzyl | CN(C)C(C)(C)CCc1ccccc1 | [CH2]C(C)(CCc1ccccc1)N(C)C + [H] | 424 |
| cyclopropyl | CN(C)C(C)(C)CC1CC1 | [CH2]C(C)(CC1CC1)N(C)C + [H] | 424 |
| H | CN(C)C(C)(C)C | [CH2]C(C)(C)N(C)C + [H] | 424 |
| trifluoromethyl | CN(C)C(C)(C)CC(F)(F)F | [CH2]C(C)(CC(F)(F)F)N(C)C + [H] | 424 |
| ethynyl | C#CCC(C)(C)N(C)C | C#CCC([CH2])(C)N(C)C + [H] | 424 |
| aminomethyl | CN(C)C(C)(C)CCN | [CH2]C(C)(CCN)N(C)C + [H] | 425 |
| phenyl | CN(C)C(C)(C)Cc1ccccc1 | [CH2]C(C)(Cc1ccccc1)N(C)C + [H] | 425 |
| cyano | CN(C)C(C)(C)CC#N | [CH2]C(C)(CC#N)N(C)C + [H] | 425 |
| methoxy | COCC(C)(C)N(C)C | [CH2]C(C)(COC)N(C)C + [H] | 425 |
| vinyl | C=CCC(C)(C)N(C)C | [CH2]C(C)(CC=C)N(C)C + [H] | 425 |
| methylthio | CSCC(C)(C)N(C)C | [CH2]C(C)(CSC)N(C)C + [H] | 426 |
| bromo | CN(C)C(C)(C)CBr | [CH2]C(C)(CBr)N(C)C + [H] | 426 |
| amino | CN(C)C(C)(C)CN | [CH2]C(C)(CN)N(C)C + [H] | 426 |
| ethyl | CCCC(C)(C)N(C)C | [CH2]C(C)(CCC)N(C)C + [H] | 426 |
| chloro | CN(C)C(C)(C)CCl | [CH2]C(C)(CCl)N(C)C + [H] | 426 |
| nitro | CN(C)C(C)(C)C[N+](=O)[O-] | [CH2]C(C)(C[N+](=O)[O-])N(C)C + [H] | 426 |
| acetamido | CC(=O)NCC(C)(C)N(C)C | [CH2]C(C)(CNC(C)=O)N(C)C + [H] | 426 |
| hydroxy | CN(C)C(C)(C)CO | [CH2]C(C)(CO)N(C)C + [H] | 426 |
| isopropyl | CC(C)CC(C)(C)N(C)C | [CH2]C(C)(CC(C)C)N(C)C + [H] | 426 |
| dimethylamino | CN(C)CC(C)(C)N(C)C | [CH2]C(C)(CN(C)C)N(C)C + [H] | 427 |
| formyl | CN(C)C(C)(C)CC=O | [CH2]C(C)(CC=O)N(C)C + [H] | 427 |
| hydroxymethyl | CN(C)C(C)(C)CCO | [CH2]C(C)(CCO)N(C)C + [H] | 427 |
| mercapto | CN(C)C(C)(C)CS | [CH2]C(C)(CS)N(C)C + [H] | 427 |
| methoxycarbonyl | COC(=O)CC(C)(C)N(C)C | [CH2]C(C)(CC(=O)OC)N(C)C + [H] | 427 |
| acetyl | CC(=O)CC(C)(C)N(C)C | [CH2]C(C)(CC(C)=O)N(C)C + [H] | 428 |
| fluoro | CN(C)C(C)(C)CF | [CH2]C(C)(CF)N(C)C + [H] | 428 |
| methylsulfonyl | CN(C)C(C)(C)CS(C)(=O)=O | [CH2]C(C)(CS(C)(=O)=O)N(C)C + [H] | 428 |
| carboxy | CN(C)C(C)(C)CC(=O)O | [CH2]C(C)(CC(=O)O)N(C)C + [H] | 429 |
| carbamoyl | CN(C)C(C)(C)CC(N)=O | [CH2]C(C)(CC(N)=O)N(C)C + [H] | 429 |
| acetoxy | CC(=O)OCC(C)(C)N(C)C | [CH2]C(C)(COC(C)=O)N(C)C + [H] | 429 |

| substituent | molecule | product | bond dissociation enthalpy (kJ/mol) |
| --- | --- | --- | --- |
| dimethylamino | CN(C)CC(=O)CO | CN(C)C[C]=O + [CH2]O | 340 |
| amino | NCC(=O)CO | NC[C]=O + [CH2]O | 341 |
| mercapto | O=C(CO)CS | O=[C]CS + [CH2]O | 343 |
| chloro | O=C(CO)CCl | O=[C]CCl + [CH2]O | 343 |
| isopropenyl | C=C(C)CC(=O)CO | C=C(C)C[C]=O + [CH2]O | 344 |
| vinyl | C=CCC(=O)CO | C=CC[C]=O + [CH2]O | 344 |
| cyclopropyl | O=C(CO)CC1CC1 | O=[C]CC1CC1 + [CH2]O | 344 |
| H | CC(=O)CO | C[C]=O + [CH2]O | 345 |
| trifluoromethyl | O=C(CO)CC(F)(F)F | O=[C]CC(F)(F)F + [CH2]O | 345 |
| cyclobutyl | O=C(CO)CC1CCC1 | O=[C]CC1CCC1 + [CH2]O | 345 |
| methyl | CCC(=O)CO | CC[C]=O + [CH2]O | 345 |
| ethyl | CCCC(=O)CO | CCC[C]=O + [CH2]O | 345 |
| nitrooxy | O=C(CO)CO[N+](=O)[O-] | O=[C]CO[N+](=O)[O-] + [CH2]O | 345 |
| allyl | C=CCCC(=O)CO | C=CCC[C]=O + [CH2]O | 345 |
| isopropyl | CC(C)CC(=O)CO | CC(C)C[C]=O + [CH2]O | 345 |
| acetoxy | CC(=O)OCC(=O)CO | CC(=O)OC[C]=O + [CH2]O | 345 |
| 4-chlorophenyl | O=C(CO)Cc1ccc(Cl)cc1 | O=[C]Cc1ccc(Cl)cc1 + [CH2]O | 345 |
| methoxy | COCC(=O)CO | COC[C]=O + [CH2]O | 345 |
| methylperoxy | COOCC(=O)CO | COOC[C]=O + [CH2]O | 345 |
| 4-cyanophenyl | N#Cc1ccc(CC(=O)CO)cc1 | N#Cc1ccc(C[C]=O)cc1 + [CH2]O | 346 |
| phenyl | O=C(CO)Cc1ccccc1 | O=[C]Cc1ccccc1 + [CH2]O | 346 |
| formyl | O=CCC(=O)CO | O=[C]CC=O + [CH2]O | 346 |
| acetyl | CC(=O)CC(=O)CO | CC(=O)C[C]=O + [CH2]O | 346 |
| aminomethyl | NCCC(=O)CO | NCC[C]=O + [CH2]O | 347 |
| methylthio | CSCC(=O)CO | CSC[C]=O + [CH2]O | 347 |
| 4-methoxyphenyl | COc1ccc(CC(=O)CO)cc1 | COc1ccc(C[C]=O)cc1 + [CH2]O | 347 |
| benzyl | O=C(CO)CCc1ccccc1 | O=[C]CCc1ccccc1 + [CH2]O | 347 |
| carboxy | O=C(O)CC(=O)CO | O=[C]CC(=O)O + [CH2]O | 347 |
| methoxycarbonyl | COC(=O)CC(=O)CO | COC(=O)C[C]=O + [CH2]O | 348 |
| fluoro | O=C(CO)CF | O=[C]CF + [CH2]O | 349 |
| methoxymethyl | COCCC(=O)CO | COCC[C]=O + [CH2]O | 349 |
| ethynyl | C#CCC(=O)CO | C#CC[C]=O + [CH2]O | 349 |
| carbamoyl | NC(=O)CC(=O)CO | NC(=O)C[C]=O + [CH2]O | 350 |
| 2-furyl | O=C(CO)Cc1ccco1 | O=[C]Cc1ccco1 + [CH2]O | 350 |
| hydroxy | O=C(CO)CO | O=[C]CO + [CH2]O | 351 |
| cyano | N#CCC(=O)CO | N#CC[C]=O + [CH2]O | 351 |
| carboxymethyl | O=C(O)CCC(=O)CO | O=[C]CCC(=O)O + [CH2]O | 351 |
| acetamido | CC(=O)NCC(=O)CO | CC(=O)NC[C]=O + [CH2]O | 351 |
| methylsulfonyl | CS(=O)(=O)CC(=O)CO | CS(=O)(=O)C[C]=O + [CH2]O | 358 |
| methylsulfinyl | CS(=O)CC(=O)CO | CS(=O)C[C]=O + [CH2]O | 359 |